## Conformers, calculated (gas phase, atoms numbered as in the SMILES, hydrogens last, ±0.1 kcal/mol)

### CC(C)COC(=O)C(O)O

conformer,shape,relative energy (kcal/mol)
1,C1-C2-C4-O5 -56°; C2-C4-O5-C6 -80°; C4-O5-C6-O7 -5°; O5-C6-C8-O9 162°; C6-C8-O9-H21 30°; hydrogen bond O9-H···O7 2.16 Å,0.00
2,C1-C2-C4-O5 179°; C2-C4-O5-C6 81°; C4-O5-C6-O7 4°; O5-C6-C8-O9 78°; C6-C8-O9-H21 75°; hydrogen bond O10-H···O7 2.08 Å,0.51
3,C1-C2-C4-O5 -62°; C2-C4-O5-C6 176°; C4-O5-C6-O7 1°; O5-C6-C8-O9 78°; C6-C8-O9-H21 72°; hydrogen bond O10-H···O7 2.08 Å,0.70
4,C1-C2-C4-O5 62°; C2-C4-O5-C6 175°; C4-O5-C6-O7 2°; O5-C6-C8-O9 77°; C6-C8-O9-H21 73°; hydrogen bond O10-H···O7 2.07 Å,1.01
5,C1-C2-C4-O5 63°; C2-C4-O5-C6 -105°; C4-O5-C6-O7 -5°; O5-C6-C8-O9 159°; C6-C8-O9-H21 18°; hydrogen bond O9-H···O7 2.08 Å,1.02

### O=S(=O)(CN(O)c1ccco1)[C@H]1NCCCS1

conformer,shape,relative energy (kcal/mol)
1,O1-S2-C4-N5 178°; S2-C4-N5-O6 86°; C4-N5-O6-H20 -77°; C4-N5-C7-C8 -129°; O1-S2-C12-N13 -71°; S2 on C12 axial; hydrogen bond O6-H···O3 2.13 Å,0.00
2,O1-S2-C4-N5 -173°; S2-C4-N5-O6 81°; C4-N5-O6-H20 -83°; C4-N5-C7-C8 -130°; O1-S2-C12-N13 38°; S2 on C12 axial; hydrogen bond O6-H···O3 2.17 Å,2.19
3,O1-S2-C4-N5 -172°; S2-C4-N5-O6 -57°; C4-N5-O6-H20 -124°; C4-N5-C7-C8 -20°; O1-S2-C12-N13 -48°; S2 on C12 equatorial,3.85
4,O1-S2-C4-N5 -176°; S2-C4-N5-O6 -80°; C4-N5-O6-H20 135°; C4-N5-C7-C8 124°; O1-S2-C12-N13 -67°; S2 on C12 axial; hydrogen bond N13-H···O6 2.29 Å,4.19
5,O1-S2-C4-N5 89°; S2-C4-N5-O6 -75°; C4-N5-O6-H20 93°; C4-N5-C7-C8 130°; O1-S2-C12-N13 -35°; hydrogen bond O6-H···N13 1.91 Å,4.69

### FC(F)(F)O[C@H]1CCc2ccnnc2C1

conformer,shape,relative energy (kcal/mol)
1,F1-C2-O5-C6 -177°; C2-O5-C6-C7 103°,0.00
2,F1-C2-O5-C6 57°; C2-O5-C6-C7 136°,0.17
3,F1-C2-O5-C6 -164°; C2-O5-C6-C7 173°,0.84
4,F1-C2-O5-C6 41°; C2-O5-C6-C7 68°,0.90
5,F1-C2-O5-C6 -167°; C2-O5-C6-C7 -40°,3.10

### CC(=O)Nc1ccc(C2CC2)s1

conformer,shape,relative energy (kcal/mol)
1,C1-C2-N4-C5 -178°; C2-N4-C5-C6 179°; C7-C8-C9-C10 -31°,0.00
2,C1-C2-N4-C5 -177°; C2-N4-C5-C6 178°; C7-C8-C9-C10 36°,0.68
3,C1-C2-N4-C5 177°; C2-N4-C5-C6 3°; C7-C8-C9-C10 104°,0.89
4,C1-C2-N4-C5 4°; C2-N4-C5-C6 -87°; C7-C8-C9-C10 -97°,1.34

### O=C(O)c1cccnc1C(=O)OO

conformer,shape,relative energy (kcal/mol)
1,O1-C2-O3-H14 0°; O1-C2-C4-C5 179°; N8-C9-C10-O11 -85°; C9-C10-O12-O13 -178°; C10-O12-O13-H18 -1°; hydrogen bond O13-H···O11 1.86 Å,0.00
2,O1-C2-O3-H14 -2°; O1-C2-C4-C5 -10°; N8-C9-C10-O11 -76°; C9-C10-O12-O13 -180°; C10-O12-O13-H18 3°; hydrogen bond O13-H···O11 1.86 Å,0.13
3,O1-C2-O3-H14 -176°; O1-C2-C4-C5 -20°; N8-C9-C10-O11 -150°; C9-C10-O12-O13 -179°; C10-O12-O13-H18 -1°; hydrogen bond O3-H···O11 1.66 Å; hydrogen bond O13-H···O11 1.84 Å,1.93
4,O1-C2-O3-H14 0°; O1-C2-C4-C5 -154°; N8-C9-C10-O11 -81°; C9-C10-O12-O13 12°; C10-O12-O13-H18 83°; hydrogen bond O13-H···O1 2.03 Å,3.25

### NS(=O)(=O)/C(=C/n1cccc1OC(F)(F)F)c1nnno1

conformer,shape,relative energy (kcal/mol)
1,H22-N1-S2-O3 53°; N1-S2-C5-C6 -117°; C5-C6-N7-C8 -18°; C10-C11-O12-C13 0°; C11-O12-C13-F14 -60°,0.00
2,H22-N1-S2-O3 5°; N1-S2-C5-C6 -114°; C5-C6-N7-C8 0°; C10-C11-O12-C13 80°; C11-O12-C13-F14 -65°,0.47
3,H22-N1-S2-O3 155°; N1-S2-C5-C6 -113°; C5-C6-N7-C8 -20°; C10-C11-O12-C13 83°; C11-O12-C13-F14 176°,0.54
4,H22-N1-S2-O3 -2°; N1-S2-C5-C6 124°; C5-C6-N7-C8 -3°; C10-C11-O12-C13 79°; C11-O12-C13-F14 -65°,0.67
5,H22-N1-S2-O3 5°; N1-S2-C5-C6 -125°; C5-C6-N7-C8 -2°; C10-C11-O12-C13 78°; C11-O12-C13-F14 57°,0.75